## Tautomers (calculated, gas phase, 298.15 K, ±1.2 to 3 kJ/mol)

tautomer A: tautomer B, ΔH (A to B) (kJ/mol), ΔG (A to B) (kJ/mol)
C=C(O)Nc1ccc2cc(CC)oc2c1: CCc1cc2ccc(NC(C)=O)cc2o1, -102, -105
CCc1cc2ccc(N=C(C)O)cc2o1: CCc1cc2ccc(NC(C)=O)cc2o1, -42, -44
COC(O)C(O)C(O)=C[Si](C)(C)C: COC(=O)C(O)C(O)C[Si](C)(C)C, -91, -90
COC(O)C(=O)C(O)C[Si](C)(C)C: COC(=O)C(O)C(O)C[Si](C)(C)C, -65, -64
COC(O)C(O)C(=O)C[Si](C)(C)C: COC(=O)C(O)C(O)C[Si](C)(C)C, -34, -38
COC(O)C(O)=C(O)C[Si](C)(C)C: COC(=O)C(O)C(O)C[Si](C)(C)C, -88, -87
C=C(O)ON(C#CC)C(=O)O: CC#CN(OC(C)=O)C(=O)O, -99, -103
OC(=CBr)CBr: O=C(CBr)CBr, -27, -26